**Computed tautomers (isolated molecules, 298.15 K, ±1.7 kJ/mol)**

| tautomer A | tautomer B | ΔH (A to B) (kJ/mol) | ΔG (A to B) (kJ/mol) |
| --- | --- | --- | --- |
| CC(S)CCC(N)=O | CC(S)CC=C(N)O | 89 | 93 |
| CC(S)CCC(N)=O | CC(S)CCC(=N)O | 49 | 51 |
| CCC(C)CCC(=O)O | CCC(C)CC=C(O)O | 105 | 105 |
| CCC(C)CCC(=O)OC | CCC(C)CC=C(O)OC | 105 | 106 |
| CCC(C)CCC(C)=O | CCC(C)CC=C(C)O | 40 | 42 |
| CCC(C)CCC(C)=O | C=C(O)CCC(C)CC | 48 | 51 |
| CCC(C)CCNC(C)=O | CCC(C)CCN=C(C)O | 56 | 56 |
| CCC(C)CCNC(C)=O | C=C(O)NCCC(C)CC | 103 | 107 |
| CCCC(C)C(=O)OO | CCCC(C)=C(O)OO | 109 | 106 |
| CCCCC(C)C(=O)O | CCCCC(C)=C(O)O | 106 | 105 |
| CCCCC(C)OC(C)=O | C=C(O)OC(C)CCCC | 112 | 116 |
| CCCCC(C)[N+](=O)[O-] | CCCCC(C)=[N+]([O-])O | 49 | 48 |
| COC(=O)C(C)CCBr | COC(O)=C(C)CCBr | 110 | 108 |
| COC(=O)C(C)CCC#N | COC(O)=C(C)CCC#N | 113 | 111 |
| COC(=O)C(C)CCC(=O)O | COC(O)=C(C)CC=C(O)O | 210 | 209 |
| COC(=O)C(C)CCC(=O)O | COC(O)=C(C)CCC(=O)O | 96 | 98 |
| COC(=O)C(C)CCC(=O)O | COC(=O)C(C)CC=C(O)O | 89 | 93 |